Conformers, computed (isolated molecules, atoms numbered as in the SMILES, hydrogens last, ±0.004 eV):

CC(C)c1cc(F)ncn1:

conformer  shape             relative energy (eV)
1          C1-C2-C4-C5 118°  0.000
2          C1-C2-C4-C5 63°   0.041

CC(C)c1cc(N(C)C)c(C(C)C)cn1:

conformer  shape                                                    relative energy (eV)
1          C1-C2-C4-C5 114°; C5-C6-N7-C8 18°; C6-C10-C11-C12 116°   0.000
2          C1-C2-C4-C5 123°; C5-C6-N7-C8 24°; C6-C10-C11-C12 82°    0.036
3          C1-C2-C4-C5 -52°; C5-C6-N7-C8 -24°; C6-C10-C11-C12 158°  0.069
4          C1-C2-C4-C5 -22°; C5-C6-N7-C8 -66°; C6-C10-C11-C12 -63°  0.123

CC(C)c1cc(N(C)C2CCCCC2)c2n[nH]nc2c1:

conformer  shape                                                                       relative energy (eV)
1          C1-C2-C4-C5 61°; C5-C6-N7-C8 -5°; C6-N7-C9-C10 -93°; N7 on C9 equatorial    0.000
2          C1-C2-C4-C5 -161°; C5-C6-N7-C8 -5°; C6-N7-C9-C10 150°; N7 on C9 equatorial  0.012
3          C1-C2-C4-C5 63°; C5-C6-N7-C8 152°; C6-N7-C9-C10 85°; N7 on C9 equatorial    0.071